**Proton affinities of COc1cc(N)ccn1, calculated (isolated molecules, 298.15 K, ±2 kJ/mol)**

ion formed: atom; proton affinity (kJ/mol)
COc1cc(N)cc[nH+]1: N; 980
COc1cc([NH3+])ccn1: N; 853
C[OH+]c1cc(N)ccn1: O; 804